# Computed bonds broken and formed (gas phase, 298.15 K, bond dissociation enthalpies in kJ/mol, from a machine-learned potential, ±2 kJ/mol)

CC(=O)OCC#CC(F)F + ClCl (chlorine) → Cl (hydrogen chloride) + O=C(CCl)OCC#CC(F)F; broken H-C in CC(=O)OCC#CC(F)F 412.7, Cl-Cl in ClCl (chlorine) 242.0; formed H-Cl in Cl (hydrogen chloride) 431.1, C-Cl in O=C(CCl)OCC#CC(F)F 317.3; ΔH 654.7 - 748.4 = -93.7 kJ/mol

CC(=O)OCC#COc1ccccc1 + F (hydrogen fluoride) → CC(=O)F + OCC#COc1ccccc1; broken C-O in CC(=O)OCC#COc1ccccc1 423.8, F-H in F (hydrogen fluoride) 570.3; formed C-F in CC(=O)F 509.2, O-H in OCC#COc1ccccc1 444.8; ΔH 994.1 - 954.0 = 40.1 kJ/mol

CC(C)(C)C#CCC(=O)O + F (hydrogen fluoride) → CC(C)(C)F + C#CCC(=O)O (carboxymethylacetylene); broken C-C in CC(C)(C)C#CCC(=O)O 513.4, F-H in F (hydrogen fluoride) 570.3; formed C-F in CC(C)(C)F 488.6, C-H in C#CCC(=O)O (carboxymethylacetylene) 560.0; ΔH 1083.7 - 1048.6 = 35.1 kJ/mol

CC(C)(C)CC#CCCl + Cl (hydrogen chloride) → ClCC#CCCl + CC(C)C (isobutane); broken C-C in CC(C)(C)CC#CCCl 322.1, Cl-H in Cl (hydrogen chloride) 431.1; formed C-Cl in ClCC#CCCl 290.3, C-H in CC(C)C (isobutane) 404.9; ΔH 753.2 - 695.2 = 58.0 kJ/mol

CC(C)(C)CC#Cc1ccc(Cl)cc1 + Cl (hydrogen chloride) → CC(C)(CCl)CC#Cc1ccc(Cl)cc1 + [H][H] (hydrogen); broken C-H in CC(C)(C)CC#Cc1ccc(Cl)cc1 429.3, Cl-H in Cl (hydrogen chloride) 431.1; formed C-Cl in CC(C)(CCl)CC#Cc1ccc(Cl)cc1 362.0, H-H in [H][H] (hydrogen) 435.4; ΔH 860.4 - 797.4 = 63.0 kJ/mol

CC(C)C#CCCl + S (hydrogen sulfide) → SCCl + C#CC(C)C (isopropylacetylene); broken C-C in CC(C)C#CCCl 501.6, S-H in S (hydrogen sulfide) 380.5; formed C-S in SCCl 297.5, C-H in C#CC(C)C (isopropylacetylene) 556.7; ΔH 882.1 - 854.2 = 27.9 kJ/mol